**Enthalpies of homolysis (calculated, isolated molecules, 298.15 K, machine-learned potential, ±0.02 eV)**

**CP(C)CCOc1cc[nH]n1**

| bond | radicals formed | enthalpy of homolysis (eV) |
| --- | --- | --- |
| C-H | CP(C)CCOc1[c]c[nH]n1 + [H] | 5.285 |
| C-H | CP(C)CCOc1c[c][nH]n1 + [H] | 5.169 |
| C-O | CP(C)CC[O] + [c]1cc[nH]n1 | 4.685 |
| N-H | CP(C)CCOC1=N[N]C=C1 + [H] | 4.222 |
| C-H | [CH2]P(C)CCOc1cc[nH]n1 + [H] | 4.213 |
| C-H | CP(C)[CH]COc1cc[nH]n1 + [H] | 4.176 |
| C-H | CP(C)C[CH]Oc1cc[nH]n1 + [H] | 4.138 |
| C-C | [CH2]P(C)C + [CH2]Oc1cc[nH]n1 | 3.629 |
| C-P | [CH3] + C[P]CCOc1cc[nH]n1 | 3.235 |
| C-P | C[P]C + [CH2]COc1cc[nH]n1 | 3.189 |
| C-O | [CH2]CP(C)C + [O]c1cc[nH]n1 | 2.880 |

**N#CN1CCOC(C(=O)O)C1**

| bond | radicals formed | enthalpy of homolysis (eV) |
| --- | --- | --- |
| O-H | N#CN1CCOC(C([O])=O)C1 + [H] | 4.828 |
| C-O | N#CN1CCOC([C]=O)C1 + [OH] | 4.734 |
| C-N | [C]#N + O=C(O)C1C[N]CCO1 | 4.717 |
| C-H | N#CN1C[CH]OC(C(=O)O)C1 + [H] | 4.291 |
| C-H | N#CN1[CH]C(C(=O)O)OCC1 + [H] | 4.217 |
| C-H | N#CN1[CH]COC(C(=O)O)C1 + [H] | 4.158 |
| C-H | N#CN1CCO[C](C(=O)O)C1 + [H] | 3.857 |
| C-C | N#CN1C[CH]OCC1 + O=[C]O | 3.804 |

**c1nc2c([nH]1)OCCC2**

| bond | radicals formed | enthalpy of homolysis (eV) |
| --- | --- | --- |
| C-H | [c]1nc2c([nH]1)OCCC2 + [H] | 5.035 |
| C-H | [CH]1COc2[nH]cnc2C1 + [H] | 4.333 |
| C-H | [CH]1CCc2nc[nH]c2O1 + [H] | 4.207 |
| C-H | [CH]1CCOc2[nH]cnc21 + [H] | 3.838 |
| N-H | C1=NC2=C([N]1)OCCC2 + [H] | 3.569 |

**CCC(=O)CC1CC1**

| bond | radicals formed | enthalpy of homolysis (eV) |
| --- | --- | --- |
| C-H | CCC(=O)CC1[CH]C1 + [H] | 4.711 |
| C-H | CCC(=O)C[C]1CC1 + [H] | 4.604 |
| C-H | [CH2]CC(=O)CC1CC1 + [H] | 4.405 |
| C-C | [CH2]C(=O)CC + [CH]1CC1 | 4.011 |
| C-H | C[CH]C(=O)CC1CC1 + [H] | 3.966 |
| C-H | CCC(=O)[CH]C1CC1 + [H] | 3.818 |
| C-C | [CH3] + [CH2]C(=O)CC1CC1 | 3.666 |
| C-C | [CH2]C + O=[C]CC1CC1 | 3.615 |
| C-C | CC[C]=O + [CH2]C1CC1 | 3.489 |